## Computed conformers (gas phase, atoms numbered as in the SMILES, hydrogens last, from a machine-learned potential, ±0.4 kJ/mol)

### C#CCNC(=O)NCC(C)=O

conformer	shape	relative energy (kJ/mol)
1	C2-C3-N4-C5 -91°; C3-N4-C5-O6 -15°; N4-C5-N7-C8 168°; C5-N7-C8-C9 -156°; N7-C8-C9-C10 -174°	0.0
2	C2-C3-N4-C5 -179°; C3-N4-C5-O6 11°; N4-C5-N7-C8 -168°; C5-N7-C8-C9 154°; N7-C8-C9-C10 175°	0.6
3	C2-C3-N4-C5 92°; C3-N4-C5-O6 12°; N4-C5-N7-C8 -166°; C5-N7-C8-C9 77°; N7-C8-C9-C10 -163°	3.5
4	C2-C3-N4-C5 178°; C3-N4-C5-O6 -8°; N4-C5-N7-C8 166°; C5-N7-C8-C9 -79°; N7-C8-C9-C10 164°	3.8
5	C2-C3-N4-C5 67°; C3-N4-C5-O6 -173°; N4-C5-N7-C8 -176°; C5-N7-C8-C9 160°; N7-C8-C9-C10 174°	5.0

### C#CCNC(=O)NN(C)C

conformer	shape	relative energy (kJ/mol)
1	C2-C3-N4-C5 -100°; C3-N4-C5-O6 -13°; N4-C5-N7-N8 -24°; C5-N7-N8-C9 147°	0.0
2	C2-C3-N4-C5 175°; C3-N4-C5-O6 -12°; N4-C5-N7-N8 167°; C5-N7-N8-C9 -54°	19.7
3	C2-C3-N4-C5 -72°; C3-N4-C5-O6 -173°; N4-C5-N7-N8 173°; C5-N7-N8-C9 71°	24.3
4	C2-C3-N4-C5 -90°; C3-N4-C5-O6 -14°; N4-C5-N7-N8 170°; C5-N7-N8-C9 157°	24.9

### C#CCNC(=O)NOC(C)=O

conformer	shape	relative energy (kJ/mol)
1	C2-C3-N4-C5 -178°; C3-N4-C5-O6 7°; N4-C5-N7-O8 -22°; C5-N7-O8-C9 -97°; N7-O8-C9-C10 177°	0.0
2	C2-C3-N4-C5 -158°; C3-N4-C5-O6 5°; N4-C5-N7-O8 -22°; C5-N7-O8-C9 -93°; N7-O8-C9-C10 177°	0.1
3	C2-C3-N4-C5 -180°; C3-N4-C5-O6 -7°; N4-C5-N7-O8 21°; C5-N7-O8-C9 106°; N7-O8-C9-C10 178°	0.2
4	C2-C3-N4-C5 -99°; C3-N4-C5-O6 -12°; N4-C5-N7-O8 20°; C5-N7-O8-C9 102°; N7-O8-C9-C10 -178°	1.0
5	C2-C3-N4-C5 -176°; C3-N4-C5-O6 6°; N4-C5-N7-O8 -176°; C5-N7-O8-C9 79°; N7-O8-C9-C10 -171°	4.7

### C#CCNC(=O)N[SiH3]

conformer	shape	relative energy (kJ/mol)
1	C2-C3-N4-C5 -94°; C3-N4-C5-O6 -14°; N4-C5-N7-Si8 177°	0.0
2	C2-C3-N4-C5 -176°; C3-N4-C5-O6 9°; N4-C5-N7-Si8 -177°	0.2
3	C2-C3-N4-C5 -71°; C3-N4-C5-O6 -174°; N4-C5-N7-Si8 179°	4.6
4	C2-C3-N4-C5 -179°; C3-N4-C5-O6 -7°; N4-C5-N7-Si8 19°	6.9
5	C2-C3-N4-C5 -87°; C3-N4-C5-O6 -11°; N4-C5-N7-Si8 19°	7.5

### C#CCNC(=O)Nc1ccco1

conformer	shape	relative energy (kJ/mol)
1	C2-C3-N4-C5 -169°; C3-N4-C5-O6 5°; N4-C5-N7-C8 17°; C5-N7-C8-C9 -86°	0.0
2	C2-C3-N4-C5 -98°; C3-N4-C5-O6 -13°; N4-C5-N7-C8 -17°; C5-N7-C8-C9 87°	0.3
3	C2-C3-N4-C5 -90°; C3-N4-C5-O6 -14°; N4-C5-N7-C8 174°; C5-N7-C8-C9 7°	3.9
4	C2-C3-N4-C5 178°; C3-N4-C5-O6 10°; N4-C5-N7-C8 -177°; C5-N7-C8-C9 -4°	4.1
5	C2-C3-N4-C5 -126°; C3-N4-C5-O6 -4°; N4-C5-N7-C8 -5°; C5-N7-C8-C9 -175°	5.7

### C#CNC(=O)NC#CC

conformer	shape	relative energy (kJ/mol)
1	C2-N3-C4-O5 0°; N3-C4-N6-C7 0°	0.0
2	C2-N3-C4-O5 0°; N3-C4-N6-C7 0°	0.1
3	C2-N3-C4-O5 180°; N3-C4-N6-C7 180°	0.2
4	C2-N3-C4-O5 179°; N3-C4-N6-C7 -1°	17.1
5	C2-N3-C4-O5 -2°; N3-C4-N6-C7 179°	20.3